Calculated geometry and vibrations (gas phase, Å, at the energy minimum):

NC(=O)C1=CCC[C@@H]1c1cccs1, C10H11NOS

24
NC(=O)C1=CCC[C@@H]1c1cccs1 C10H11NOS
C 1.190 2.363 -0.301
O -3.084 1.817 0.298
H -1.875 -1.044 0.746
C -0.780 1.248 0.352
C 0.519 -2.536 -1.942
C 0.678 -3.140 -0.729
C 0.419 -0.920 -0.067
C -2.235 0.966 0.487
C -0.309 2.348 -0.244
C 1.584 1.235 0.669
H 2.466 0.683 0.354
H 0.511 -2.994 -2.917
H 1.611 3.325 -0.009
H 1.785 1.663 1.651
H 0.729 -2.476 1.388
H -0.948 3.111 -0.663
H -3.520 -0.550 0.828
S 0.288 -0.846 -1.784
C 0.338 0.318 0.781
N -2.546 -0.306 0.875
C 0.620 -2.210 0.347
H 1.529 2.167 -1.322
H 0.204 -0.019 1.811
H 0.827 -4.201 -0.607

Harmonic vibrations (cm^-1): 36, 61, 69, 93, 158, 194, 211, 292, 313, 382, 409, 440, 501, 550, 560, 597, 632, 652, 674, 712, 722, 755, 776, 834, 844, 869, 889, 903, 915, 937, 969, 1036, 1051, 1061, 1098, 1107, 1117, 1150, 1214, 1233, 1244, 1261, 1298, 1324, 1338, 1355, 1384, 1404, 1480, 1486, 1502, 1572, 1632, 1685, 1754, 3034, 3048, 3066, 3088, 3121, 3202, 3214, 3223, 3254, 3569, 3702
Zero-point energy: 504 kJ/mol
Entropy at 298.15 K (vibrations below 60 cm^-1 counted as 60): 453.4 J/(mol K)
Rotational constants (GHz): 1.075, 0.596, 0.484

O=C(/C=C/c1ccco1)OCc1ccccc1, C14H12O3

29
O=C(/C=C/c1ccco1)OCc1ccccc1 C14H12O3
O -0.704 -1.403 -0.984
H 1.383 -1.513 -2.512
H 1.046 -2.885 -0.507
O 0.652 -1.345 0.817
C 3.150 -0.323 -2.813
C -4.647 1.617 0.735
H 5.439 0.385 -0.417
C 4.553 -0.029 -0.879
H 2.129 -2.704 0.895
C -4.172 2.328 2.784
C -5.127 2.403 1.824
C -3.433 1.123 1.118
H -2.774 -0.048 -0.556
H -5.128 1.434 -0.209
C -0.460 -1.017 0.135
H 2.942 -0.135 -3.857
C 2.277 -1.104 -2.064
H 3.887 -1.004 0.913
C 1.595 -2.178 0.108
C -1.326 -0.142 0.944
C -2.496 0.274 0.440
O -3.134 1.556 2.377
C 2.538 -1.353 -0.717
H -0.987 0.141 1.929
C 3.681 -0.811 -0.132
C 4.287 0.216 -2.222
H -6.052 2.947 1.886
H -4.085 2.748 3.769
H 4.965 0.823 -2.806

Harmonic vibrations (cm^-1): 18, 25, 37, 66, 84, 107, 138, 187, 207, 269, 272, 339, 360, 405, 411, 483, 527, 604, 609, 629, 656, 692, 710, 746, 757, 768, 780, 826, 840, 862, 880, 888, 899, 929, 946, 949, 992, 1001, 1003, 1009, 1020, 1034, 1035, 1051, 1106, 1110, 1174, 1186, 1190, 1200, 1234, 1246, 1289, 1299, 1314, 1334, 1340, 1368, 1408, 1429, 1491, 1497, 1526, 1535, 1605, 1635, 1656, 1696, 1767, 3089, 3149, 3174, 3184, 3187, 3194, 3203, 3210, 3220, 3260, 3271, 3292
Zero-point energy: 599 kJ/mol
Entropy at 298.15 K (vibrations below 60 cm^-1 counted as 60): 511.2 J/(mol K)
Rotational constants (GHz): 1.230, 0.165, 0.164